Bond dissociation enthalpies (calculated, gas phase, 298.15 K, ±0.5 kcal/mol)

CSCNS(=O)(=O)CN

bond,radicals formed,bond dissociation enthalpy (kcal/mol)
N-H,CSCNS(=O)(=O)C[NH] + [H] (hydrogen atom),104.0
N-H,CSC[N]S(=O)(=O)CN + [H] (hydrogen atom),101.2
C-H,[CH2]SCNS(=O)(=O)CN + [H] (hydrogen atom),95.3
C-H,CS[CH]NS(=O)(=O)CN + [H] (hydrogen atom),92.3
C-H,CSCNS(=O)(=O)[CH]N + [H] (hydrogen atom),91.2
C-N,[CH2]S(=O)(=O)NCSC + [NH2] (amino radical),89.6
C-N,[CH2]SC + [NH]S(=O)(=O)CN,81.4
C-S,[CH3] (methyl radical) + NCS(=O)(=O)NC[S],75.1
N-S,CSC[NH] + NC[S](=O)=O,72.4
C-S,CSCN[S](=O)=O + [CH2]N,69.3
C-S,C[S] + [CH2]NS(=O)(=O)CN,69.2

CSCNS(=O)(=O)CNC(C)=O

bond,radicals formed,bond dissociation enthalpy (kcal/mol)
N-H,CSCNS(=O)(=O)C[N]C(C)=O + [H] (hydrogen atom),110.3
N-H,CSC[N]S(=O)(=O)CNC(C)=O + [H] (hydrogen atom),105.0
C-H,[CH2]C(=O)NCS(=O)(=O)NCSC + [H] (hydrogen atom),99.5
C-N,CSCNS(=O)(=O)C[NH] + C[C]=O (acetyl radical),99.3
C-N,[CH2]S(=O)(=O)NCSC + CC([NH])=O,98.5
C-H,[CH2]SCNS(=O)(=O)CNC(C)=O + [H] (hydrogen atom),94.6
C-H,CSCNS(=O)(=O)[CH]NC(C)=O + [H] (hydrogen atom),94.1
C-H,CS[CH]NS(=O)(=O)CNC(C)=O + [H] (hydrogen atom),92.6
C-C,CSCNS(=O)(=O)CN[C]=O + [CH3] (methyl radical),90.8
C-N,[CH2]SC + CC(=O)NCS([NH])(=O)=O,83.2
C-S,[CH3] (methyl radical) + CC(=O)NCS(=O)(=O)NC[S],74.8
N-S,CSC[NH] + CC(=O)NC[S](=O)=O,74.8
C-S,CSCN[S](=O)=O + [CH2]NC(C)=O,69.2
C-S,C[S] + [CH2]NS(=O)(=O)CNC(C)=O,69.1

CSCNS(=O)(=O)CO

bond,radicals formed,bond dissociation enthalpy (kcal/mol)
O-H,CSCNS(=O)(=O)C[O] + [H] (hydrogen atom),108.5
N-H,CSC[N]S(=O)(=O)CO + [H] (hydrogen atom),102.5
C-O,[CH2]S(=O)(=O)NCSC + [OH] (hydroxyl radical),95.8
C-H,CSCNS(=O)(=O)[CH]O + [H] (hydrogen atom),94.8
C-H,[CH2]SCNS(=O)(=O)CO + [H] (hydrogen atom),94.5
C-H,CS[CH]NS(=O)(=O)CO + [H] (hydrogen atom),91.9
C-N,[CH2]SC + [NH]S(=O)(=O)CO,83.1
C-S,[CH3] (methyl radical) + O=S(=O)(CO)NC[S],75.9
N-S,CSC[NH] + O=[S](=O)CO,74.2
C-S,CSCN[S](=O)=O + [CH2]O,71.2
C-S,C[S] + [CH2]NS(=O)(=O)CO,68.7

CSCNS(=O)(=O)CS

bond,radicals formed,bond dissociation enthalpy (kcal/mol)
N-H,CSC[N]S(=O)(=O)CS + [H] (hydrogen atom),102.4
C-H,[CH2]SCNS(=O)(=O)CS + [H] (hydrogen atom),95.2
C-H,CS[CH]NS(=O)(=O)CS + [H] (hydrogen atom),94.1
C-H,CSCNS(=O)(=O)[CH]S + [H] (hydrogen atom),92.9
S-H,CSCNS(=O)(=O)C[S] + [H] (hydrogen atom),88.5
C-N,[CH2]SC + [NH]S(=O)(=O)CS,83.4
C-S,[CH2]S(=O)(=O)NCSC + [SH] (sulfanyl radical),76.4
C-S,[CH3] (methyl radical) + O=S(=O)(CS)NC[S],75.9
N-S,CSC[NH] + O=[S](=O)CS,75.9
C-S,C[S] + [CH2]NS(=O)(=O)CS,68.8
C-S,CSCN[S](=O)=O + [CH2]S,68.1

CSCNS(=O)(=O)Cc1ccccc1

bond,radicals formed,bond dissociation enthalpy (kcal/mol)
C-H,CSCNS(=O)(=O)Cc1[c]cccc1 + [H] (hydrogen atom),113.1
C-H,CSCNS(=O)(=O)Cc1cc[c]cc1 + [H] (hydrogen atom),113.0
C-H,CSCNS(=O)(=O)Cc1c[c]ccc1 + [H] (hydrogen atom),112.9
C-C,[CH2]S(=O)(=O)NCSC + [c]1ccccc1 (phenyl radical),106.9
N-H,CSC[N]S(=O)(=O)Cc1ccccc1 + [H] (hydrogen atom),100.7
C-H,[CH2]SCNS(=O)(=O)Cc1ccccc1 + [H] (hydrogen atom),95.0
C-H,CSCNS(=O)(=O)[CH]c1ccccc1 + [H] (hydrogen atom),93.1
C-H,CS[CH]NS(=O)(=O)Cc1ccccc1 + [H] (hydrogen atom),93.0
C-N,[CH2]SC + [NH]S(=O)(=O)Cc1ccccc1,83.4
N-S,CSC[NH] + O=[S](=O)Cc1ccccc1,76.0
C-S,[CH3] (methyl radical) + O=S(=O)(Cc1ccccc1)NC[S],75.8
C-S,C[S] + [CH2]NS(=O)(=O)Cc1ccccc1,71.0
C-S,CSCN[S](=O)=O + [CH2]c1ccccc1 (benzyl radical),64.7

CSCS(=O)(=O)NCBr

bond,radicals formed,bond dissociation enthalpy (kcal/mol)
N-H,CSCS(=O)(=O)[N]CBr + [H] (hydrogen atom),104.4
C-H,[CH2]SCS(=O)(=O)NCBr + [H] (hydrogen atom),96.3
C-H,CSCS(=O)(=O)N[CH]Br + [H] (hydrogen atom),95.9
C-H,CS[CH]S(=O)(=O)NCBr + [H] (hydrogen atom),94.3
C-N,CSCS([NH])(=O)=O + [CH2]Br,90.1
C-S,C[S] + [CH2]S(=O)(=O)NCBr,73.4
C-S,[CH3] (methyl radical) + O=S(=O)(C[S])NCBr,73.3
N-S,CSC[S](=O)=O + [NH]CBr,73.3
C-S,[CH2]SC + O=[S](=O)NCBr,66.1
C-Br,[CH2]NS(=O)(=O)CSC + [Br] (bromine atom),64.4

CSCS(=O)(=O)NCC(C)(C)C

bond,radicals formed,bond dissociation enthalpy (kcal/mol)
C-H,[CH2]C(C)(C)CNS(=O)(=O)CSC + [H] (hydrogen atom),102.7
N-H,CSCS(=O)(=O)[N]CC(C)(C)C + [H] (hydrogen atom),101.9
C-H,[CH2]SCS(=O)(=O)NCC(C)(C)C + [H] (hydrogen atom),95.7
C-H,CSCS(=O)(=O)N[CH]C(C)(C)C + [H] (hydrogen atom),95.3
C-N,CSCS([NH])(=O)=O + [CH2]C(C)(C)C,93.6
C-H,CS[CH]S(=O)(=O)NCC(C)(C)C + [H] (hydrogen atom),93.5
C-C,CSCS(=O)(=O)NC[C](C)C + [CH3] (methyl radical),88.7
C-C,[CH2]NS(=O)(=O)CSC + C[C](C)C (tert-butyl radical),83.4
C-S,[CH3] (methyl radical) + CC(C)(C)CNS(=O)(=O)C[S],76.3
C-S,C[S] + [CH2]S(=O)(=O)NCC(C)(C)C,75.8
N-S,CSC[S](=O)=O + CC(C)(C)C[NH],75.4
C-S,[CH2]SC + CC(C)(C)CN[S](=O)=O,67.4

CSCS(=O)(=O)NCC(C)=O

bond,radicals formed,bond dissociation enthalpy (kcal/mol)
N-H,CSCS(=O)(=O)[N]CC(C)=O + [H] (hydrogen atom),106.5
C-H,[CH2]C(=O)CNS(=O)(=O)CSC + [H] (hydrogen atom),97.1
C-H,[CH2]SCS(=O)(=O)NCC(C)=O + [H] (hydrogen atom),95.9
C-H,CS[CH]S(=O)(=O)NCC(C)=O + [H] (hydrogen atom),92.3
C-N,CSCS([NH])(=O)=O + [CH2]C(C)=O,87.2
C-C,CSCS(=O)(=O)NC[C]=O + [CH3] (methyl radical),87.0
C-H,CSCS(=O)(=O)N[CH]C(C)=O + [H] (hydrogen atom),83.5
C-C,[CH2]NS(=O)(=O)CSC + C[C]=O (acetyl radical),79.8
C-S,[CH3] (methyl radical) + CC(=O)CNS(=O)(=O)C[S],76.5
C-S,C[S] + [CH2]S(=O)(=O)NCC(C)=O,76.3
N-S,CSC[S](=O)=O + CC(=O)C[NH],75.9
C-S,[CH2]SC + CC(=O)CN[S](=O)=O,67.9